Computed electron affinities of radicals (isolated molecules, 298.15 K, ±2 kJ/mol)

radical: anion; electron affinity (kJ/mol)
CC(=O)NC1CN([O])CCO1: CC(=O)NC1CN([O-])CCO1; 106
[CH2]C(=O)NC1CN(S)CCO1: [CH2-]C(=O)NC1CN(S)CCO1; 171
[CH2]C(=O)NC1CN(O)CCO1: [CH2-]C(=O)NC1CN(O)CCO1; 173
CC(=O)NC1CN([S])CCO1: CC(=O)NC1CN([S-])CCO1; 175
[CH2]C(=O)NN1CCOC(NC(C)=O)C1: [CH2-]C(=O)NN1CCOC(NC(C)=O)C1; 181
[CH2]C(=O)NC1CN(NC(C)=O)CCO1: [CH2-]C(=O)NC1CN(NC(C)=O)CCO1; 189
CC(=O)[N]N1CCOC(NC(C)=O)C1: CC(=O)[N-]N1CCOC(NC(C)=O)C1; 233
CC(=O)[N]C1CN(O)CCO1: CC(=O)[N-]C1CN(O)CCO1; 288
CC(=O)[N]C1CN(S)CCO1: CC(=O)[N-]C1CN(S)CCO1; 295
CC(=O)[N]C1CN(NC(C)=O)CCO1: CC(=O)[N-]C1CN(NC(C)=O)CCO1; 317